Conformers, calculated (gas phase, atoms numbered as in the SMILES, hydrogens last, ±0.004 eV)

CC(=O)C[C@H]1C[C@@H]1[Si](C)(C)C:

conformer: shape | energy above the lowest (eV)
1: C1-C2-C4-C5 171°; C2-C4-C5-C6 -155°; C6-C7-Si8-C9 83° | 0.000
2: C1-C2-C4-C5 -59°; C2-C4-C5-C6 -146°; C6-C7-Si8-C9 -157° | 0.031
3: C1-C2-C4-C5 -174°; C2-C4-C5-C6 89°; C6-C7-Si8-C9 -34° | 0.038
4: C1-C2-C4-C5 55°; C2-C4-C5-C6 77°; C6-C7-Si8-C9 -154° | 0.049

CC(=O)C[C@H]1C[C@H]1c1ccc([N+](=O)[O-])cc1:

1: C1-C2-C4-C5 167°; C2-C4-C5-C6 -152°; C6-C7-C8-C9 -24°; C10-C11-N12-O13 1° | 0.000
2: C1-C2-C4-C5 170°; C2-C4-C5-C6 -153°; C6-C7-C8-C9 155°; C10-C11-N12-O13 2° | 0.000
3: C1-C2-C4-C5 -174°; C2-C4-C5-C6 88°; C6-C7-C8-C9 -26°; C10-C11-N12-O13 1° | 0.076
4: C1-C2-C4-C5 -87°; C2-C4-C5-C6 91°; C6-C7-C8-C9 -31°; C10-C11-N12-O13 178° | 0.107